## Computed bond dissociation enthalpy by substituent (isolated molecules, 298.15 K, ±2 kJ/mol)

substituent: molecule; product; bond dissociation enthalpy (kJ/mol)
methyl: CCOC(=O)OCS(C)(=O)=O; CC[O] + CS(=O)(=O)CO[C]=O; 435
cyclobutyl: CS(=O)(=O)COC(=O)OCC1CCC1; CS(=O)(=O)CO[C]=O + [O]CC1CCC1; 432
isopropenyl: C=C(C)COC(=O)OCS(C)(=O)=O; C=C(C)C[O] + CS(=O)(=O)CO[C]=O; 434
cyanomethyl: CS(=O)(=O)COC(=O)OCCC#N; CS(=O)(=O)CO[C]=O + N#CCC[O]; 434
H: COC(=O)OCS(C)(=O)=O; C[O] + CS(=O)(=O)CO[C]=O; 434
tert-butyl: CC(C)(C)COC(=O)OCS(C)(=O)=O; CC(C)(C)C[O] + CS(=O)(=O)CO[C]=O; 433
amino: CS(=O)(=O)COC(=O)OCN; CS(=O)(=O)CO[C]=O + NC[O]; 432
hydroxymethyl: CS(=O)(=O)COC(=O)OCCO; CS(=O)(=O)CO[C]=O + [O]CCO; 438